Conformers (calculated, isolated molecules, atoms numbered as in the SMILES, hydrogens last, ±0.4 kJ/mol)

**CC(C)[C@@H]1C[C@@H]2CCCN[C@H]2C[C@H]1[N+](=O)[O-]**

| conformer | shape | ΔE (kJ/mol) |
| --- | --- | --- |
| 1 | C1-C2-C4-C5 -64°; C12-C13-N14-O15 63°; C2 on C4 equatorial; C7 on C6 equatorial; N10 on C11 equatorial; N14 on C13 equatorial; C5 on C6 equatorial; C12 on C11 equatorial | 0.0 |
| 2 | C1-C2-C4-C5 75°; C12-C13-N14-O15 -116°; C2 on C4 equatorial; C7 on C6 equatorial; N10 on C11 equatorial; N14 on C13 equatorial; C5 on C6 equatorial; C12 on C11 equatorial | 4.5 |
| 3 | C1-C2-C4-C5 -161°; C12-C13-N14-O15 -117°; C2 on C4 equatorial; C7 on C6 equatorial; N10 on C11 equatorial; N14 on C13 equatorial; C5 on C6 equatorial; C12 on C11 equatorial | 10.9 |
| 4 | C1-C2-C4-C5 -64°; C12-C13-N14-O15 64° | 29.4 |

**CC(C)[C@@H]1C[C@H]2CCCS[C@@H]2O[C@H]([C@@H](O)C2CCCCCCC2)N1**

| conformer | shape | ΔE (kJ/mol) |
| --- | --- | --- |
| 1 | C1-C2-C4-C5 -170°; O12-C13-C14-O15 -62°; C13-C14-O15-H45 65°; C13-C14-C16-C17 -81°; C5 on C6 equatorial; O12 on C11 equatorial | 0.0 |
| 2 | C1-C2-C4-C5 -69°; O12-C13-C14-O15 57°; C13-C14-O15-H45 -44°; C13-C14-C16-C17 82°; C5 on C6 equatorial; O12 on C11 equatorial; hydrogen bond O15-H···O12 2.14 Å | 2.9 |
| 3 | C1-C2-C4-C5 -170°; O12-C13-C14-O15 163°; C13-C14-O15-H45 49°; C13-C14-C16-C17 179°; C5 on C6 equatorial; O12 on C11 equatorial | 4.5 |
| 4 | C1-C2-C4-C5 -65°; O12-C13-C14-O15 163°; C13-C14-O15-H45 48°; C13-C14-C16-C17 179°; C5 on C6 equatorial; O12 on C11 equatorial | 8.7 |
| 5 | C1-C2-C4-C5 65°; O12-C13-C14-O15 57°; C13-C14-O15-H45 -48°; C13-C14-C16-C17 -58°; hydrogen bond O15-H···O12 2.17 Å | 10.1 |

**CC(C)[C@@H]1C[C@@H]2CCN[C@@H](F)[C@@]2(O)[C@H]1C(C)C**

| conformer | shape | ΔE (kJ/mol) |
| --- | --- | --- |
| 1 | C1-C2-C4-C5 -178°; C10-C12-O13-H35 -41°; C12-C14-C15-C16 -70°; C5 on C6 equatorial; F11 on C10 axial; O13 on C12 axial; C14 on C12 equatorial; hydrogen bond O13-H···N9 2.14 Å | 0.0 |
| 2 | C1-C2-C4-C5 65°; C10-C12-O13-H35 -40°; C12-C14-C15-C16 -70°; C5 on C6 equatorial; F11 on C10 axial; O13 on C12 axial; C14 on C12 equatorial; hydrogen bond O13-H···N9 2.13 Å | 6.4 |
| 3 | C1-C2-C4-C5 -58°; C10-C12-O13-H35 160°; C12-C14-C15-C16 68°; C5 on C6 equatorial; F11 on C10 axial; O13 on C12 axial; C14 on C12 equatorial | 24.4 |
| 4 | C1-C2-C4-C5 -164°; C10-C12-O13-H35 99°; C12-C14-C15-C16 69°; C5 on C6 equatorial; F11 on C10 axial; O13 on C12 axial; C14 on C12 equatorial | 29.4 |
| 5 | C1-C2-C4-C5 63°; C10-C12-O13-H35 94°; C12-C14-C15-C16 -71°; C5 on C6 equatorial; F11 on C10 axial; O13 on C12 axial; C14 on C12 equatorial | 30.1 |

**CC(C)[C@@H]1C[C@@H]2CCN[C@H](F)[C@]2(O)[C@H]1C(C)C**

| conformer | shape | ΔE (kJ/mol) |
| --- | --- | --- |
| 1 | C1-C2-C4-C5 -56°; C10-C12-O13-H35 46°; C12-C14-C15-C16 -76°; C5 on C6 axial; F11 on C10 axial; O13 on C12 axial; C14 on C12 equatorial | 0.0 |
| 2 | C1-C2-C4-C5 -58°; C10-C12-O13-H35 46°; C12-C14-C15-C16 63°; C5 on C6 axial; F11 on C10 axial; O13 on C12 axial; C14 on C12 equatorial | 3.8 |
| 3 | C1-C2-C4-C5 59°; C10-C12-O13-H35 48°; C12-C14-C15-C16 164°; C5 on C6 axial; F11 on C10 axial; O13 on C12 axial; C14 on C12 equatorial | 5.1 |
| 4 | C1-C2-C4-C5 -58°; C10-C12-O13-H35 47°; C12-C14-C15-C16 158°; C5 on C6 axial; F11 on C10 axial; O13 on C12 axial; C14 on C12 equatorial | 9.2 |